**Bond dissociation enthalpies, calculated (isolated molecules, 298.15 K, some bonds left out, ±0.02 eV)**

CC(CCl)[N+](=O)[O-]:

bond: radicals formed | bond dissociation enthalpy (eV)
C-H: [CH2]C(CCl)[N+](=O)[O-] + hydrogen atom, [H] | 4.472
C-H: CC([CH]Cl)[N+](=O)[O-] + hydrogen atom, [H] | 4.245
C-H: C[C](CCl)[N+](=O)[O-] + hydrogen atom, [H] | 4.088
C-C: methyl radical, [CH3] + O=[N+]([O-])[CH]CCl | 3.890
C-Cl: [CH2]C(C)[N+](=O)[O-] + chlorine atom, [Cl] | 3.640
C-C: C[CH][N+](=O)[O-] + [CH2]Cl | 3.625
C-N: C[CH]CCl + O=[N+][O-] | 2.552

C[SiH2]c1ccco1:

C-H: C[SiH2]c1c[c]co1 + hydrogen atom, [H] | 5.195
C-H: C[SiH2]c1[c]cco1 + hydrogen atom, [H] | 5.174
C-H: C[SiH2]c1cc[c]o1 + hydrogen atom, [H] | 5.170
C-Si: C[SiH2] + [c]1ccco1 | 4.749
C-H: [CH2][SiH2]c1ccco1 + hydrogen atom, [H] | 4.409
Si-H: C[SiH]c1ccco1 + hydrogen atom, [H] | 3.975
C-Si: methyl radical, [CH3] + [SiH2]c1ccco1 | 3.855

O=C1C=CC=CC1CF:

C-H: O=C1[C]=CC=CC1CF + hydrogen atom, [H] | 4.949
C-F: [CH2]C1C=CC=CC1=O + fluorine atom, [F] | 4.890
C-H: O=C1C=C[C]=CC1CF + hydrogen atom, [H] | 4.879
C-H: O=C1C=CC=[C]C1CF + hydrogen atom, [H] | 4.800
C-H: O=C1C=[C]C=CC1CF + hydrogen atom, [H] | 4.782
C-H: O=C1C=CC=CC1[CH]F + hydrogen atom, [H] | 4.359
C-H: O=C1C=CC=C[C]1CF + hydrogen atom, [H] | 2.906
C-C: O=C1[CH]C=CC=C1 + [CH2]F | 2.602

CC(C)C=CCN:

C-H: CC(C)[C]=CCN + hydrogen atom, [H] | 4.706
C-H: CC(C)C=[C]CN + hydrogen atom, [H] | 4.691
C-H: [CH2]C(C)C=CCN + hydrogen atom, [H] | 4.423
N-H: CC(C)C=CC[NH] + hydrogen atom, [H] | 4.351
C-C: isopropyl radical, C[CH]C + [CH]=CCN | 4.309
C-C: [CH]=CC(C)C + [CH2]N | 4.053
C-H: C[C](C)C=CCN + hydrogen atom, [H] | 3.605
C-H: CC(C)C=C[CH]N + hydrogen atom, [H] | 3.407
C-C: methyl radical, [CH3] + C[CH]C=CCN | 3.230
C-N: [CH2]C=CC(C)C + amino radical, [NH2] | 3.080

CN1CCOC(S)C1:

C-H: CN1C[CH]OC(S)C1 + hydrogen atom, [H] | 4.226
C-H: CN1CCO[C](S)C1 + hydrogen atom, [H] | 4.103
C-H: CN1[CH]COC(S)C1 + hydrogen atom, [H] | 4.058
C-H: [CH2]N1CCOC(S)C1 + hydrogen atom, [H] | 4.057
C-H: CN1[CH]C(S)OCC1 + hydrogen atom, [H] | 3.977
S-H: CN1CCOC([S])C1 + hydrogen atom, [H] | 3.814
C-N: methyl radical, [CH3] + SC1C[N]CCO1 | 3.530
C-S: CN1C[CH]OCC1 + sulfanyl radical, [SH] | 3.210

CCc1cnccc1C(=O)OC:

C-H: CCc1cnc[c]c1C(=O)OC + hydrogen atom, [H] | 4.927
C-H: CCc1cn[c]cc1C(=O)OC + hydrogen atom, [H] | 4.687
C-H: CCc1[c]nccc1C(=O)OC + hydrogen atom, [H] | 4.654
C-C: CCc1[c]ccnc1 + CO[C]=O | 4.517
C-C: ethyl radical, [CH2]C + COC(=O)c1[c]cncc1 | 4.448
C-H: [CH2]Cc1cnccc1C(=O)OC + hydrogen atom, [H] | 4.422
C-O: CCc1cnccc1[C]=O + methoxy radical, C[O] | 4.324
C-H: [CH2]OC(=O)c1ccncc1CC + hydrogen atom, [H] | 4.308
C-H: C[CH]c1cnccc1C(=O)OC + hydrogen atom, [H] | 3.819
C-O: CCc1cnccc1C([O])=O + methyl radical, [CH3] | 3.795
C-C: methyl radical, [CH3] + [CH2]c1cnccc1C(=O)OC | 3.358

COC(=O)c1oc(OC(C)=O)cc1C(C)C:

C-H: COC(=O)c1oc(OC(C)=O)[c]c1C(C)C + hydrogen atom, [H] | 5.230
C-C: CO[C]=O + CC(=O)Oc1cc(C(C)C)[c]o1 | 5.036
C-C: COC(=O)c1[c]cc(OC(C)=O)o1 + isopropyl radical, C[CH]C | 4.774
C-O: COC(=O)c1o[c]cc1C(C)C + CC([O])=O | 4.614
C-H: [CH2]C(C)c1cc(OC(C)=O)oc1C(=O)OC + hydrogen atom, [H] | 4.438
C-H: [CH2]OC(=O)c1oc(OC(C)=O)cc1C(C)C + hydrogen atom, [H] | 4.295
C-O: methoxy radical, C[O] + CC(=O)Oc1cc(C(C)C)c([C]=O)o1 | 4.268
C-H: [CH2]C(=O)Oc1cc(C(C)C)c(C(=O)OC)o1 + hydrogen atom, [H] | 4.246
C-C: COC(=O)c1oc(O[C]=O)cc1C(C)C + methyl radical, [CH3] | 4.145
C-H: COC(=O)c1oc(OC(C)=O)cc1[C](C)C + hydrogen atom, [H] | 3.904
C-O: methyl radical, [CH3] + CC(=O)Oc1cc(C(C)C)c(C([O])=O)o1 | 3.807
C-O: COC(=O)c1oc([O])cc1C(C)C + acetyl radical, C[C]=O | 2.420